Conformers (computed, isolated molecules, atoms numbered as in the SMILES, hydrogens last, ±0.4 kJ/mol):

**OB(O)CN(c1nnno1)[C@H]1Cc2ccccc2[C@H](C(F)(F)F)C1**

| conformer | shape | ΔE (kJ/mol) |
| --- | --- | --- |
| 1 | H25-O1-B2-O3 176°; O1-B2-O3-H26 -180°; O1-B2-C4-N5 -59°; B2-C4-N5-C6 77°; C4-N5-C6-N7 -7°; hydrogen bond O1-H···N7 1.97 Å | 0.0 |
| 2 | H25-O1-B2-O3 179°; O1-B2-O3-H26 -176°; O1-B2-C4-N5 -123°; B2-C4-N5-C6 -77°; C4-N5-C6-N7 7°; hydrogen bond O3-H···N7 1.96 Å | 0.1 |
| 3 | H25-O1-B2-O3 4°; O1-B2-O3-H26 -9°; O1-B2-C4-N5 150°; B2-C4-N5-C6 -52°; C4-N5-C6-N7 -4° | 3.6 |
| 4 | H25-O1-B2-O3 4°; O1-B2-O3-H26 -9°; O1-B2-C4-N5 148°; B2-C4-N5-C6 -51°; C4-N5-C6-N7 -2° | 3.6 |
| 5 | H25-O1-B2-O3 -5°; O1-B2-O3-H26 1°; O1-B2-C4-N5 -23°; B2-C4-N5-C6 -63°; C4-N5-C6-N7 -5° | 4.4 |

**OB(O)CN(c1nnno1)[C@H]1Cc2ccccc2[C@@H](C(F)(F)F)C1**

| conformer | shape | ΔE (kJ/mol) |
| --- | --- | --- |
| 1 | H25-O1-B2-O3 -179°; O1-B2-O3-H26 1°; O1-B2-C4-N5 62°; B2-C4-N5-C6 -75°; C4-N5-C6-N7 9°; hydrogen bond O1-H···N7 1.94 Å | 0.0 |
| 2 | H25-O1-B2-O3 180°; O1-B2-O3-H26 -1°; O1-B2-C4-N5 -63°; B2-C4-N5-C6 75°; C4-N5-C6-N7 -7°; hydrogen bond O1-H···N7 1.95 Å | 0.6 |
| 3 | H25-O1-B2-O3 -6°; O1-B2-O3-H26 173°; O1-B2-C4-N5 -41°; B2-C4-N5-C6 -54°; C4-N5-C6-N7 -4° | 12.1 |
| 4 | H25-O1-B2-O3 3°; O1-B2-O3-H26 -9°; O1-B2-C4-N5 150°; B2-C4-N5-C6 -53°; C4-N5-C6-N7 -2° | 21.2 |
| 5 | H25-O1-B2-O3 179°; O1-B2-O3-H26 -177°; O1-B2-C4-N5 -115°; B2-C4-N5-C6 -77°; C4-N5-C6-N7 -1°; hydrogen bond O3-H···N7 2.03 Å | 23.6 |

**OB(O)CN[C@]1(OCC2CCCC2)CSCN1**

| conformer | shape | ΔE (kJ/mol) |
| --- | --- | --- |
| 1 | H18-O1-B2-O3 -2°; O1-B2-O3-H19 178°; O1-B2-C4-N5 164°; B2-C4-N5-C6 170°; C4-N5-C6-O7 54°; hydrogen bond O3-H···N5 2.26 Å | 0.0 |
| 2 | H18-O1-B2-O3 177°; O1-B2-O3-H19 -180°; O1-B2-C4-N5 2°; B2-C4-N5-C6 100°; C4-N5-C6-O7 53° | 9.5 |
| 3 | H18-O1-B2-O3 179°; O1-B2-O3-H19 0°; O1-B2-C4-N5 163°; B2-C4-N5-C6 162°; C4-N5-C6-O7 60° | 19.2 |
| 4 | H18-O1-B2-O3 -2°; O1-B2-O3-H19 -1°; O1-B2-C4-N5 160°; B2-C4-N5-C6 165°; C4-N5-C6-O7 60° | 30.0 |
| 5 | H18-O1-B2-O3 -5°; O1-B2-O3-H19 179°; O1-B2-C4-N5 -63°; B2-C4-N5-C6 -65°; C4-N5-C6-O7 62° | 38.4 |